# Conformers of C#CCc1cccc(OC(C)=O)c1 (calculated, gas phase, atoms numbered as in the SMILES, hydrogens last, from a machine-learned potential, ±0.1 kcal/mol)

| conformer | shape | energy above the lowest (kcal/mol) |
| --- | --- | --- |
| 1 | C2-C3-C4-C5 176°; C7-C8-O9-C10 -69°; C8-O9-C10-C11 178° | 0.00 |
| 2 | C2-C3-C4-C5 -89°; C7-C8-O9-C10 -119°; C8-O9-C10-C11 -180° | 0.45 |
| 3 | C2-C3-C4-C5 90°; C7-C8-O9-C10 67°; C8-O9-C10-C11 -180° | 0.56 |
| 4 | C2-C3-C4-C5 91°; C7-C8-O9-C10 -61°; C8-O9-C10-C11 180° | 0.66 |
| 5 | C2-C3-C4-C5 82°; C7-C8-O9-C10 -123°; C8-O9-C10-C11 180° | 0.75 |